## Geometry and vibrations (calculated, gas phase, Å, at the energy minimum)

### CC[C@H]1CC[C@H](COC)C1=O, C9H16O2

Frequencies (harmonic, cm-1): 29, 62, 89, 106, 128, 167, 207, 226, 246, 279, 313, 344, 363, 484, 536, 553, 608, 721, 762, 778, 871, 902, 918, 949, 970, 989, 1011, 1026, 1069, 1098, 1141, 1162, 1177, 1179, 1187, 1198, 1215, 1238, 1263, 1281, 1301, 1311, 1332, 1334, 1353, 1377, 1392, 1417, 1418, 1480, 1496, 1500, 1500, 1508, 1509, 1512, 1515, 1524, 1797, 2984, 2997, 2998, 3026, 3026, 3030, 3032, 3036, 3055, 3063, 3083, 3107, 3110, 3116, 3118, 3141
Zero-point energy: 6.531 eV
Entropy at 298.15 K (vibrations below 60 cm^-1 counted as 60): 454.1 J/(mol K)
Rotational constants (GHz): 2.141, 0.600, 0.549

27
CC[C@H]1CC[C@H](COC)C1=O
C -0.79 -2.56 -2.69
C -0.31 -0.80 -0.93
O -1.59 1.25 -0.62
C 0.35 1.90 1.50
O -0.20 0.98 2.41
H -0.51 -0.45 -3.03
H -1.27 -2.75 -3.64
H 1.65 -0.52 -1.76
C -0.95 -1.10 -2.27
H -0.76 -1.44 -0.16
H 0.13 2.14 4.09
H 2.65 0.21 0.37
H -1.47 2.33 3.33
H -1.08 0.84 4.23
H -2.01 -0.84 -2.22
H 0.26 -2.83 -2.78
H 1.12 1.88 -0.48
C 1.59 -0.05 0.35
H 1.55 -1.95 -0.75
C -0.68 1.61 3.57
C 1.21 -0.92 -0.85
H -0.38 2.69 1.28
C 0.68 1.17 0.23
C -0.57 0.63 -0.46
H 1.24 2.37 1.93
H 1.36 -0.58 1.28
H -1.24 -3.22 -1.94

### CC[Si](C)(C)[C@@H]1[C@@]2(F)CCN[C@@]12F, C9H17F2NSi

Frequencies (harmonic, cm-1): 19, 54, 74, 103, 139, 152, 160, 174, 184, 198, 206, 210, 220, 243, 260, 317, 337, 427, 480, 537, 600, 611, 636, 666, 691, 707, 720, 732, 765, 776, 816, 842, 865, 878, 902, 948, 975, 984, 999, 1036, 1043, 1088, 1097, 1144, 1155, 1222, 1248, 1262, 1269, 1274, 1285, 1288, 1296, 1350, 1361, 1413, 1439, 1455, 1461, 1464, 1468, 1475, 1482, 1507, 1509, 1516, 1534, 3017, 3019, 3025, 3029, 3035, 3060, 3065, 3097, 3102, 3104, 3108, 3109, 3110, 3117, 3123, 3137, 3527
Zero-point energy: 6.790 eV
Entropy at 298.15 K (vibrations below 60 cm^-1 counted as 60): 519.6 J/(mol K)
Rotational constants (GHz): 0.993, 0.528, 0.470

30
CC[Si](C)(C)[C@@H]1[C@@]2(F)CCN[C@@]12F
H 0.90 -0.20 3.95
H 1.73 2.42 -0.88
H -0.16 -3.78 -2.26
C -1.41 2.37 0.02
C 0.02 -2.85 -1.73
H -0.85 -3.07 0.13
N -1.04 -2.60 -0.75
C -0.11 0.88 2.35
C 1.64 2.19 0.18
C -0.51 -0.54 -1.77
C -0.01 -1.64 -2.67
C -1.12 -1.19 -0.60
Si 0.03 1.31 0.53
H 1.03 -0.87 -0.22
H 1.69 3.14 0.73
F -2.30 -0.77 -0.06
H -0.75 -1.77 -3.46
H 1.01 -2.91 -1.26
C 1.03 0.00 2.89
H -0.15 1.82 2.91
H 1.07 -0.96 2.37
C 0.11 -0.33 -0.40
H -1.44 3.26 0.66
H 2.50 1.59 0.47
H -1.32 2.70 -1.01
H -1.07 0.39 2.50
F -1.10 0.52 -2.39
H -2.36 1.84 0.13
H 2.00 0.48 2.76
H 0.96 -1.44 -3.13

### COC(=O)CC(=O)CC(=O)OO, C6H8O6

Frequencies (harmonic, cm-1): 14, 40, 54, 66, 140, 148, 159, 188, 223, 272, 314, 363, 401, 426, 449, 481, 513, 593, 647, 731, 772, 809, 898, 908, 950, 984, 1003, 1035, 1178, 1186, 1201, 1212, 1233, 1245, 1284, 1381, 1386, 1434, 1438, 1482, 1498, 1500, 1508, 1774, 1781, 1791, 3070, 3072, 3077, 3133, 3141, 3156, 3189, 3532
Zero-point energy: 3.996 eV
Entropy at 298.15 K (vibrations below 60 cm^-1 counted as 60): 472.6 J/(mol K)
Rotational constants (GHz): 1.084, 0.745, 0.505

20
COC(=O)CC(=O)CC(=O)OO
H -0.49 -1.84 -0.31
O 1.05 0.75 0.06
H 0.75 -1.95 -1.56
C -0.69 -0.41 -1.88
C 1.08 -0.45 -0.07
O -1.92 2.01 0.58
O -0.77 -0.68 -3.05
H 2.28 -0.03 2.21
H 3.45 -1.34 1.90
H 3.45 0.13 0.90
O -1.98 -0.21 0.80
C -1.79 0.76 0.11
H -2.39 0.85 -1.92
C 2.84 -0.57 1.45
O 1.94 -1.25 0.57
H -2.34 1.02 2.12
C -1.46 0.79 -1.35
C 0.17 -1.26 -0.96
H -0.88 1.68 -1.57
O -2.31 1.99 1.97

### C=C[C@H](C[N+](=O)[O-])C(=O)NCS(C)(=O)=O, C7H12N2O5S

Frequencies (harmonic, cm-1): 25, 32, 46, 63, 72, 83, 128, 160, 181, 198, 211, 261, 289, 307, 321, 337, 350, 402, 459, 481, 524, 546, 570, 579, 618, 670, 705, 733, 770, 823, 866, 883, 932, 964, 966, 974, 1011, 1034, 1049, 1065, 1137, 1173, 1187, 1243, 1261, 1272, 1306, 1320, 1329, 1331, 1361, 1373, 1379, 1414, 1446, 1459, 1461, 1463, 1467, 1563, 1614, 1689, 1746, 3034, 3065, 3080, 3107, 3144, 3159, 3171, 3171, 3177, 3186, 3242, 3615
Zero-point energy: 5.631 eV
Entropy at 298.15 K (vibrations below 60 cm^-1 counted as 60): 538.5 J/(mol K)
Rotational constants (GHz): 0.860, 0.339, 0.299

27
C=C[C@H](C[N+](=O)[O-])C(=O)NCS(C)(=O)=O
C -0.15 1.05 -0.09
H -2.39 0.86 -1.23
H -3.30 -0.84 0.64
C 2.20 0.04 -0.19
O 0.36 -0.74 2.03
O -3.57 -1.65 -2.01
H 1.67 2.08 -0.11
S -2.30 -1.52 -1.37
H 3.73 -0.61 -1.48
C -2.52 -1.55 0.38
H -1.78 0.23 -2.79
H 0.35 -0.21 -1.61
H 2.03 -0.95 0.24
N 0.94 0.16 2.61
H 3.30 1.19 -1.57
C 1.32 1.15 0.33
H 0.76 2.16 2.15
N -0.39 0.35 -1.22
C -1.72 0.15 -1.70
H -1.59 -1.31 0.87
O -1.02 1.63 0.54
O 1.16 0.19 3.81
H 2.43 1.53 2.16
C 3.12 0.21 -1.13
O -1.22 -2.40 -1.70
C 1.41 1.35 1.83
H -2.83 -2.56 0.62